Bond strengths, calculated (isolated molecules, 298.15 K, from a machine-learned potential, ±0.5 kcal/mol)

COCC(=O)C1CCO1

| bond | radicals formed | bond dissociation enthalpy (kcal/mol) |
| --- | --- | --- |
| C-H | COCC(=O)C1[CH]CO1 + [H] | 101.4 |
| C-H | [CH2]OCC(=O)C1CCO1 + [H] | 97.0 |
| C-H | COCC(=O)C1C[CH]O1 + [H] | 96.1 |
| C-H | CO[CH]C(=O)C1CCO1 + [H] | 82.4 |
| C-H | COCC(=O)[C]1CCO1 + [H] | 82.2 |
| C-O | [CH3] + [O]CC(=O)C1CCO1 | 82.1 |
| C-C | [CH2]OC + O=[C]C1CCO1 | 79.1 |
| C-C | COC[C]=O + [CH]1CCO1 | 79.1 |
| C-O | C[O] + [CH2]C(=O)C1CCO1 | 76.3 |

Cc1ccc(C2CC2)s1

| bond | radicals formed | bond dissociation enthalpy (kcal/mol) |
| --- | --- | --- |
| C-C | Cc1cc[c]s1 + [CH]1CC1 | 117.0 |
| C-H | Cc1c[c]c(C2CC2)s1 + [H] | 115.1 |
| C-H | Cc1[c]cc(C2CC2)s1 + [H] | 115.0 |
| C-H | Cc1ccc(C2[CH]C2)s1 + [H] | 109.0 |
| C-C | [CH3] + [c]1ccc(C2CC2)s1 | 107.8 |
| C-H | Cc1ccc([C]2CC2)s1 + [H] | 94.4 |
| C-H | [CH2]c1ccc(C2CC2)s1 + [H] | 86.4 |